# Dissociation curves, calculated (gas phase, molecules kept rigid in the shapes that they have in contact, zero with the same shapes far apart, ±0.1 kcal/mol)

## CSCN=C=S and ethane, CC, S···C

distance (Å),interaction energy (kcal/mol)
3.71,-1.8
3.91,-2.7
4.11,-2.8
4.31,-2.7
4.51,-2.5
4.81,-2.0
5.11,-1.6
5.61,-1.0
6.11,-0.6
7.11,-0.2
8.11,-0.1
10.11,0.0

## FC/C=C/P and acetic acid, CC(=O)O, F···H

distance (Å),interaction energy (kcal/mol)
1.43,-2.4
1.63,-7.4
1.83,-8.4
2.03,-7.9
2.23,-6.9
2.53,-5.3
2.83,-4.0
3.33,-2.5
3.83,-1.6
4.83,-0.7
5.83,-0.4
7.83,-0.1

## acetone, CC(C)=O and acetone, CC(C)=O, C···C

distance (Å),interaction energy (kcal/mol)
2.79,-3.4
2.99,-6.2
3.19,-6.8
3.39,-6.5
3.59,-5.7
3.89,-4.5
4.19,-3.5
4.69,-2.3
5.19,-1.5
6.19,-0.8
7.19,-0.4
9.19,-0.2

## C[C@@H](Cl)Br and acetylene, C#C, Br···C

distance (Å),interaction energy (kcal/mol)
3.35,-1.5
3.55,-2.6
3.75,-2.8
3.95,-2.7
4.15,-2.4
4.45,-1.8
4.75,-1.4
5.25,-0.8
5.75,-0.5
6.75,-0.2
7.75,-0.1
9.75,0.0

## 2-hydroxypyridine, Oc1ccccn1 and [SiH4], N···Si

distance (Å),interaction energy (kcal/mol)
2.71,-1.5
2.91,-2.9
3.11,-3.3
3.31,-3.1
3.51,-2.7
3.81,-2.0
4.11,-1.4
4.61,-0.8
5.11,-0.4
6.11,-0.1
7.11,-0.1
9.11,0.0

## FCBr and hydrogen sulfide, S, Br···S

distance (Å),interaction energy (kcal/mol)
3.66,-1.5
3.86,-2.6
4.06,-2.8
4.26,-2.7
4.46,-2.4
4.76,-1.8
5.06,-1.4
5.56,-0.9
6.06,-0.5
7.06,-0.2
8.06,-0.1
10.06,0.0